Computed reaction energies (gas phase, 298.15 K, ±0.8 kcal/mol)

reaction: type; heat of reaction (kcal/mol)
CC(=O)Nc1cncc(Cl)c1 + O = CC(=O)O + Nc1cncc(Cl)c1: hydrolysis of the C(=O)-N bond; 1.1
CC(=O)Nc1cncc(Cl)c1 + ClCl = O=C(CCl)Nc1cncc(Cl)c1 + Cl: chlorination of a saturated carbon; -26.6
CC(=O)Nc1cncc(NC(C)=O)c1 + ClCl = CC(=O)Nc1cnc(Cl)c(NC(C)=O)c1 + Cl: chlorination of the aromatic ring; -32.3
CC(=O)Nc1cncc(NC(C)=O)c1 + ClCl = CC(=O)Nc1cncc(NC(C)=O)c1Cl + Cl: chlorination of the aromatic ring; -27.8
CC(=O)Nc1cncc(S(C)(=O)=O)c1 + O[N+](=O)[O-] = CC(=O)Nc1cncc(S(C)(=O)=O)c1[N+](=O)[O-] + O: nitration of the aromatic ring with nitric acid; -21.4
CC(=O)Nc1cncc(S(C)(=O)=O)c1 + ClCl = CC(=O)Nc1cc(S(C)(=O)=O)cnc1Cl + Cl: chlorination of the aromatic ring; -31.8
CC(=O)Oc1cncc(-c2ccccc2)c1 + O[N+](=O)[O-] = CC(=O)Oc1cc(-c2ccccc2)cnc1[N+](=O)[O-] + O: nitration of the aromatic ring with nitric acid; -25.9
CC(=O)Oc1cncc(-c2ccccc2)c1 + C = CC + O=COc1cncc(-c2ccccc2)c1: exchange of groups with methane; 10.4
CC(=O)Oc1cncc(C#N)c1 + ClCl = CC(=O)Oc1cc(C#N)cnc1Cl + Cl: chlorination of the aromatic ring; -29.3
CC(=O)Oc1cncc(C#N)c1 + O[N+](=O)[O-] = CC(=O)Oc1cncc(C#N)c1[N+](=O)[O-] + O: nitration of the aromatic ring with nitric acid; -19.3
CC(=O)Oc1cncc(C(=O)O)c1 + O = CC(=O)O + O=C(O)c1cncc(O)c1: hydrolysis of the C(=O)-O bond; -2.6
CC(=O)Oc1cncc(C(=O)O)c1 + CN = CNC(=O)c1cncc(OC(C)=O)c1 + O: condensation of the acid with methylamine; -6.5
CC(=O)Oc1cncc(C(C)(C)C)c1 + ClCl = CC(C)(C)c1cncc(OC(=O)CCl)c1 + Cl: chlorination of a saturated carbon; -22.3
CC(=O)Oc1cncc(C(C)(C)C)c1 + O = CC(=O)O + CC(C)(C)c1cncc(O)c1: hydrolysis of the C(=O)-O bond; -2.0
CC(=O)Oc1cncc(C(C)C)c1 + ClCl = CC(=O)Oc1cc(C(C)C)cnc1Cl + Cl: chlorination of the aromatic ring; -30.1
CC(=O)Oc1cncc(C(C)C)c1 + O[N+](=O)[O-] = CC(=O)Oc1cncc(C(C)C)c1[N+](=O)[O-] + O: nitration of the aromatic ring with nitric acid; -23.3
CC(=O)Oc1cncc(C(N)=O)c1 + O = CC(=O)O + NC(=O)c1cncc(O)c1: hydrolysis of the C(=O)-O bond; -2.7
CC(=O)Oc1cncc(C(N)=O)c1 + O = CC(=O)Oc1cncc(C(=O)O)c1 + N: hydrolysis of the C(=O)-N bond; 0.5
CC(=O)Oc1cncc(C)c1 + ClCl = CC(=O)Oc1cncc(CCl)c1 + Cl: chlorination of a saturated carbon; -26.5
CC(=O)Oc1cncc(C)c1 + O = CC(=O)O + Cc1cncc(O)c1: hydrolysis of the C(=O)-O bond; -2.3
CC(=O)Oc1cncc(C2CC2)c1 + O[N+](=O)[O-] = CC(=O)Oc1cncc(C2CC2)c1[N+](=O)[O-] + O: nitration of the aromatic ring with nitric acid; -24.0
CC(=O)Oc1cncc(C2CC2)c1 + ClCl = CC(=O)Oc1cncc(C2(Cl)CC2)c1 + Cl: chlorination of a saturated carbon; -28.2
CC(=O)Oc1cncc(CN)c1 + O[N+](=O)[O-] = CC(=O)Oc1cncc(CN)c1[N+](=O)[O-] + O: nitration of the aromatic ring with nitric acid; -24.4
CC(=O)Oc1cncc(CN)c1 + O = CC(=O)O + NCc1cncc(O)c1: hydrolysis of the C(=O)-O bond; -2.4